## Computed geometry and vibrations (gas phase, Å, at the energy minimum)

### CN(C)[C@H]1CC[C@H](B(O)O)CC1, C8H18BNO2

30
CN(C)[C@H]1CC[C@H](B(O)O)CC1
B -1.8593 -2.6891 -1.0752
H -2.5263 -4.4579 -0.6600
C -0.6765 -1.2990 0.7317
O -2.8786 -2.5165 -1.9715
C -0.9122 -0.3050 -1.5643
H 1.5131 3.5733 1.9789
H 0.4478 -0.0835 2.1182
H 0.0407 1.6351 -1.7850
C 0.9117 2.6712 1.8703
C 0.1851 0.7038 -1.2361
O -1.8091 -3.8741 -0.4043
H -0.9066 -0.5087 -2.6391
H -0.5180 -2.2219 1.2892
H 1.3904 -0.7248 0.7780
H 2.8875 1.0084 1.1675
H 0.2100 -2.0529 -1.0536
H 3.1511 2.6391 0.5383
N 1.1476 2.0957 0.5598
H 2.7429 1.3355 -0.5710
H 1.1692 1.9959 2.6997
H -1.6385 -0.8926 1.0644
C 0.2144 1.0070 0.2575
H -0.7756 1.3960 0.5230
H -0.1375 2.9471 1.9657
C -0.7529 -1.6049 -0.7719
H -2.8543 -1.6602 -2.3991
C 2.5480 1.7396 0.4198
C 0.4236 -0.2890 1.0462
H 1.1462 0.2859 -1.5480
H -1.8841 0.1462 -1.3290

Harmonic vibrations (cm^-1): 26, 58, 68, 122, 176, 212, 236, 252, 257, 257, 303, 361, 394, 422, 432, 468, 488, 513, 538, 569, 588, 654, 779, 801, 844, 886, 910, 918, 974, 1000, 1026, 1035, 1050, 1068, 1076, 1087, 1110, 1117, 1126, 1158, 1189, 1199, 1234, 1251, 1290, 1298, 1311, 1316, 1335, 1368, 1370, 1375, 1384, 1398, 1418, 1433, 1444, 1472, 1486, 1490, 1493, 1498, 1504, 1508, 1513, 1525, 2950, 2957, 2980, 2991, 2999, 3007, 3024, 3028, 3045, 3068, 3075, 3078, 3087, 3088, 3116, 3128, 3856, 3882
Zero-point energy: 705 kJ/mol
Entropy at 298.15 K (vibrations below 60 cm^-1 counted as 60): 466.9 J/(mol K)
Rotational constants (GHz): 2.285, 0.418, 0.391

### O=C(O[C@@H]1N[C@@H](NCO)C[C@H](/C=N/O)O1)[C@@H]1CCCCN1, C12H22N4O5

43
O=C(O[C@@H]1N[C@@H](NCO)C[C@H](/C=N/O)O1)[C@@H]1CCCCN1
N -2.0582 -2.9156 -0.8670
H -2.0762 1.3653 0.4627
H 4.0323 1.0013 1.2639
N -1.6960 0.7015 -4.7515
H -3.1292 -2.2768 -2.5170
H 3.2467 1.1306 4.9526
H 1.8828 1.7919 0.3687
H -2.2846 -0.8328 0.9138
C 1.6502 0.8267 3.5325
O -3.8239 -4.1002 -1.8178
N 2.0778 1.8386 1.3593
C -1.5567 0.1051 -2.4564
H 3.9129 2.7522 1.0344
O -0.1313 0.6968 0.3109
H 4.8406 2.1454 3.2796
H -2.2271 -3.3498 0.0322
C 0.0292 0.5622 1.6345
H -3.1120 -4.6104 -2.2125
O -0.8780 0.3328 2.3990
H -4.0946 -2.2817 -1.0335
H 1.1010 1.7125 3.8554
H -1.6344 1.2203 -6.5360
N -2.1080 -0.6306 -0.0618
C 1.4858 0.6890 2.0282
H -0.4545 -1.9570 -0.0656
C -0.7813 -1.1328 -2.0262
O -0.9900 1.2485 -5.8255
H 3.6425 0.0283 3.6460
C -1.5333 0.6593 -0.1576
H 1.2065 -0.0344 4.0300
C -0.9859 0.7018 -3.6965
O -1.4763 1.1244 -1.4519
H 0.2681 -0.8582 -1.9169
C -1.3076 -1.6911 -0.6955
H 1.9660 -0.2562 1.7103
H 0.0231 1.1061 -3.6839
H 3.3332 3.0536 3.3978
C -3.3161 -2.8116 -1.5827
C 3.1284 0.9654 3.8816
C 3.5143 1.9129 1.6028
C 3.7677 2.1008 3.0893
H -2.6050 -0.1360 -2.6327
H -0.8492 -1.8983 -2.7973

Harmonic vibrations (cm^-1): 22, 26, 29, 47, 63, 68, 83, 103, 112, 126, 172, 188, 197, 242, 245, 263, 282, 303, 327, 334, 361, 397, 411, 423, 441, 447, 453, 484, 502, 536, 552, 561, 608, 647, 682, 766, 792, 802, 810, 830, 856, 865, 868, 878, 892, 914, 942, 946, 958, 965, 982, 996, 1018, 1043, 1069, 1078, 1084, 1098, 1106, 1133, 1149, 1166, 1168, 1172, 1175, 1185, 1216, 1238, 1245, 1259, 1260, 1282, 1290, 1299, 1301, 1333, 1339, 1358, 1360, 1370, 1377, 1379, 1389, 1394, 1402, 1418, 1425, 1430, 1436, 1457, 1479, 1482, 1487, 1489, 1496, 1500, 1511, 1528, 1551, 1708, 1774, 2887, 2932, 3020, 3023, 3033, 3042, 3056, 3065, 3080, 3084, 3085, 3089, 3095, 3112, 3122, 3132, 3140, 3520, 3546, 3548, 3822, 3842
Zero-point energy: 963 kJ/mol
Entropy at 298.15 K (vibrations below 60 cm^-1 counted as 60): 627.1 J/(mol K)
Rotational constants (GHz): 0.425, 0.152, 0.121

### C[S@@](=O)COCOCc1ccc(N)cc1, C10H15NO3S

30
C[S@@](=O)COCOCc1ccc(N)cc1
C 1.7447 -0.4633 -2.9554
C -2.9573 0.0392 2.7496
H 0.3844 2.9708 0.8767
H -0.5046 -1.4774 0.0064
H 1.0172 -0.5923 1.5365
H 0.0625 1.7121 -0.3669
C 1.2888 -0.4703 -0.5771
C 1.6441 -0.0609 0.8199
C -0.2268 -1.5585 -2.1210
C 0.1271 -1.1962 -0.8271
C -0.6952 1.4837 2.7761
O 1.5282 1.3618 1.0409
H 0.6332 -1.0131 -5.2215
H -3.4960 0.9478 3.0146
H 2.6894 -0.2692 1.0377
C 0.3050 1.9006 0.6786
H -1.2592 2.3471 3.1464
O -0.7895 1.3445 1.3886
H -1.1288 -2.1307 -2.2971
H 2.3825 -0.1844 -3.7845
H 0.3427 1.5410 3.1079
C 0.5772 -1.1927 -3.2008
S -1.3773 0.0159 3.5991
O -0.6422 -1.1659 3.0859
H -2.7736 -0.0122 1.6799
N 0.2594 -1.6032 -4.4973
H -3.5032 -0.8349 3.0940
C 2.0907 -0.1103 -1.6603
H -0.7189 -1.7873 -4.6441
H 2.9954 0.4583 -1.4858

Harmonic vibrations (cm^-1): 12, 37, 40, 70, 80, 120, 151, 197, 211, 230, 264, 283, 308, 318, 336, 372, 403, 415, 419, 476, 498, 578, 616, 624, 651, 692, 715, 735, 789, 834, 847, 862, 903, 918, 957, 960, 966, 981, 1003, 1013, 1035, 1082, 1099, 1120, 1142, 1156, 1187, 1197, 1250, 1257, 1290, 1305, 1317, 1329, 1349, 1357, 1361, 1419, 1438, 1456, 1468, 1476, 1480, 1519, 1521, 1561, 1635, 1656, 1674, 3005, 3044, 3049, 3065, 3095, 3106, 3123, 3153, 3166, 3167, 3170, 3182, 3184, 3568, 3671
Zero-point energy: 645 kJ/mol
Entropy at 298.15 K (vibrations below 60 cm^-1 counted as 60): 525.5 J/(mol K)
Rotational constants (GHz): 1.050, 0.269, 0.242